# Electron affinities of radicals (calculated, isolated molecules, 298.15 K, from a machine-learned potential, ±2 kJ/mol)

radical: anion | electron affinity (kJ/mol)
CC(=O)OCOC(=O)[CH]C1CC1: CC(=O)OCOC(=O)[CH-]C1CC1 | 178.9
[CH2]C(=O)OCOC(=O)CC1CC1: [CH2-]C(=O)OCOC(=O)CC1CC1 | 204.7